Computed bond dissociation enthalpies (gas phase, 298.15 K, ±0.019 eV):

**C=C(C)C=CC=O**

bond	radicals formed	bond dissociation enthalpy (eV)
C-C	C=[C]C + [CH]=CC=O	5.023
C-H	C=C(C)C=[C]C=O + [H]	4.898
C-H	[CH]=C(C)C=CC=O + [H]	4.891
C-H	C=C(C)[C]=CC=O + [H]	4.511
C-C	[CH]=CC(=C)C + [CH]=O	4.273
C-H	[CH2]C(=C)C=CC=O + [H]	3.950
C-H	C=C(C)C=C[C]=O + [H]	3.924
C-C	C=[C]C=CC=O + [CH3]	3.898

**C=C(C)C=CS**

bond	radicals formed	bond dissociation enthalpy (eV)
C-C	C=[C]C + [CH]=CS	4.941
C-H	[CH]=C(C)C=CS + [H]	4.902
C-H	C=C(C)C=[C]S + [H]	4.538
C-H	C=C(C)[C]=CS + [H]	4.506
C-H	[CH2]C(=C)C=CS + [H]	3.947
C-C	C=[C]C=CS + [CH3]	3.853
C-S	[CH]=CC(=C)C + [SH]	3.776
S-H	C=C(C)C=C[S] + [H]	3.353